Vibrations, computed (gas phase, harmonic):

CC(=O)Nc1c[nH]c2cc([N+](=O)[O-])ccc12, C10H9N3O3:

Vibrational wavenumbers, cm⁻¹: 35, 48, 50, 71, 102, 112, 211, 218, 229, 266, 335, 345, 392, 419, 426, 448, 458, 540, 575, 587, 595, 613, 628, 701, 743, 769, 787, 827, 827, 830, 848, 903, 952, 961, 965, 1019, 1058, 1086, 1100, 1118, 1155, 1246, 1265, 1275, 1327, 1352, 1380, 1398, 1406, 1436, 1478, 1496, 1500, 1526, 1558, 1588, 1617, 1645, 1671, 1751, 3056, 3132, 3164, 3182, 3229, 3240, 3307, 3656, 3694
Zero-point energy: 490 kJ/mol
Entropy at 298.15 K (vibrations below 60 cm^-1 counted as 60): 497.2 J/(mol K)
Rotational constants (GHz): 1.709, 0.239, 0.210

CC(=O)Nc1ccc2c(Br)c[nH]c2c1, C10H9BrN2O:

Vibrational wavenumbers, cm⁻¹: 32, 40, 60, 99, 119, 150, 199, 252, 289, 334, 337, 368, 424, 440, 475, 520, 524, 598, 606, 618, 645, 675, 761, 775, 791, 808, 839, 890, 953, 967, 970, 999, 1024, 1057, 1104, 1156, 1183, 1229, 1264, 1272, 1314, 1352, 1386, 1403, 1423, 1477, 1487, 1498, 1542, 1558, 1571, 1633, 1677, 1755, 3053, 3127, 3168, 3169, 3201, 3246, 3276, 3641, 3688
Zero-point energy: 458 kJ/mol
Entropy at 298.15 K (vibrations below 60 cm^-1 counted as 60): 480.2 J/(mol K)
Rotational constants (GHz): 1.810, 0.202, 0.182